## Weakest bonds (computed, isolated molecules, 298.15 K, ±0.5 kcal/mol)

molecule	weakest bond	bond dissociation enthalpy (kcal/mol)
C#CCCC(=O)OOC(C)=O	O-O	35.7
CC(CS)N[N+](=O)[O-]	N-N	51.1
O=[N+]([O-])N1CCC(C2CC2)CC1	N-N	48.8
CSC(C)OO	O-O	42.2